Distorted molecules, computed positions (Å) and forces (eV/Å, ±0.009). Atoms in the order of the SMILES, hydrogens last

## C=C[C@@H](Br)CCC=O

Energy above the relaxed shape: 0.169 eV

atom x y z Fx Fy Fz
C1 -2.407 1.426 -1.374 -0.068 -0.357 0.346
C2 -1.100 1.337 -1.143 0.053 1.558 -0.254
C3 -0.405 0.073 -0.879 0.592 -0.084 0.062
Br4 0.833 -0.248 -2.406 -0.170 -0.058 0.113
C5 0.404 0.122 0.401 0.492 -0.499 0.589
C6 1.069 -1.238 0.726 2.096 1.912 -0.320
C7 1.823 -1.223 2.038 -0.840 1.750 0.176
O8 1.847 -0.236 2.756 0.158 -0.710 -0.363
H9 -3.011 0.538 -1.367 -0.184 -0.308 -0.097
H10 -2.942 2.348 -1.481 0.102 0.370 -0.148
H11 -0.497 2.274 -1.131 -0.331 -0.893 0.039
H12 -1.086 -0.772 -0.873 -0.042 -0.033 -0.152
H13 -0.276 0.387 1.228 0.144 -0.082 -0.285
H14 1.165 0.923 0.363 -0.347 -0.413 -0.068
H15 1.826 -1.498 -0.052 -0.581 0.099 0.360
H16 0.383 -2.016 0.762 -1.426 -1.546 -0.047
H17 2.332 -2.120 2.350 0.352 -0.702 0.051

## COC(=O)[C@@H]1[C@@H]2[C@H](c3ccncc3)[C@H]12

Energy above the relaxed shape: 2.111 eV

atom x y z Fx Fy Fz
C1 0.859 -1.648 1.899 1.283 -4.451 -1.759
O2 -0.294 -1.075 1.477 -4.390 2.272 -0.374
C3 -0.950 -1.506 0.327 3.852 -0.932 1.448
O4 -0.404 -2.448 -0.199 -1.296 -0.168 -1.149
C5 -2.177 -0.770 -0.154 2.158 -1.460 4.164
C6 -2.159 0.068 -1.247 -2.613 1.193 -4.894
C7 -1.308 1.182 -0.812 0.776 1.538 -2.080
C8 0.158 0.956 -0.658 -0.871 4.963 3.596
C9 0.943 0.207 -1.424 1.173 -1.010 -0.096
C10 2.297 0.135 -1.168 1.463 0.686 -0.130
N11 3.013 0.899 -0.267 -1.268 -2.172 -1.188
C12 2.229 1.613 0.495 -2.356 3.113 0.674
C13 0.792 1.831 0.285 1.439 -0.993 1.658
C14 -2.339 0.723 0.087 1.813 -2.916 -0.193
H15 1.594 -1.494 1.105 0.434 -0.044 0.352
H16 1.149 -1.243 2.818 0.272 0.761 1.166
H17 0.793 -2.849 2.009 -0.083 2.614 -0.171
H18 -2.949 -1.451 0.070 -1.502 -0.227 -0.204
H19 -2.909 0.013 -2.089 1.162 0.362 1.086
H20 -1.562 2.162 -1.335 0.480 -1.224 0.719
H21 0.429 -0.356 -2.141 -0.047 -1.163 -1.192
H22 2.886 -0.516 -1.782 0.351 -0.198 -0.176
H23 2.708 2.281 1.245 -0.230 -0.710 -0.489
H24 0.268 2.537 1.067 0.798 -1.591 -1.948
H25 -3.157 1.125 0.491 -2.799 1.757 1.180

## CC[C@@H](C)N

Energy above the relaxed shape: 1.482 eV

atom x y z Fx Fy Fz
C1 -0.534 -0.021 2.024 0.371 -0.810 -4.806
C2 -0.694 0.415 0.535 0.961 2.757 0.004
C3 0.184 -0.329 -0.482 -2.820 1.069 -1.398
C4 -0.008 0.197 -1.912 -5.386 3.196 3.098
N5 1.540 -0.107 -0.221 4.208 -3.994 2.613
H6 0.448 0.096 2.292 2.280 0.289 0.974
H7 -1.165 0.509 2.579 -2.395 2.117 2.503
H8 -0.804 -1.025 2.006 -0.397 -1.943 0.588
H9 -0.352 1.512 0.428 -0.391 -1.336 0.358
H10 -1.749 0.484 0.242 0.202 -0.608 -0.040
H11 -0.233 -1.323 -0.514 0.522 -1.090 0.203
H12 0.097 1.301 -1.973 0.796 -0.750 -0.023
H13 -1.119 0.119 -2.178 1.189 -0.256 0.316
H14 0.460 -0.344 -2.589 2.649 -2.153 -3.122
H15 1.783 -0.706 0.723 -0.497 2.060 -2.641
H16 2.130 -0.689 -0.927 -1.290 1.451 1.372

## O=C(O)/C=C/C=N/B(O)O

Energy above the relaxed shape: 0.381 eV

atom x y z Fx Fy Fz
O1 -3.048 0.908 1.932 -0.048 0.002 0.037
C2 -2.433 1.664 1.228 0.032 -0.119 0.007
O3 -2.787 2.953 1.045 0.023 0.000 -0.010
C4 -1.217 1.330 0.457 -2.696 -4.655 3.545
C5 -0.701 0.096 0.501 -0.105 -0.106 0.111
C6 0.499 -0.261 -0.248 0.019 0.027 -0.025
N7 0.982 -1.438 -0.210 -0.014 0.006 0.014
B8 2.201 -1.763 -0.940 0.024 0.012 -0.007
O9 2.289 -2.925 -1.645 -0.001 -0.007 -0.008
O10 3.268 -0.920 -0.892 -0.002 -0.012 -0.002
H11 -3.581 3.092 1.576 -0.009 0.006 0.004
H12 -0.822 2.021 -0.065 2.763 4.847 -3.659
H13 -1.168 -0.674 1.102 0.027 0.006 -0.021
H14 0.953 0.544 -0.839 0.002 -0.011 0.003
H15 1.491 -3.449 -1.561 0.002 0.001 0.002
H16 4.022 -1.271 -1.370 -0.013 0.004 0.007

## C=CO[C@@H](/C=C\CCO)C(=O)O

Energy above the relaxed shape: 0.639 eV

atom x y z Fx Fy Fz
C1 1.092 -0.633 2.969 0.015 0.035 -0.047
C2 1.757 0.391 2.432 -0.052 -0.072 0.027
O3 1.736 0.817 1.141 -0.004 0.026 -0.064
C4 0.918 0.083 0.259 -0.354 0.139 -0.069
C5 0.809 0.848 -1.025 -1.488 1.535 -2.139
C6 -0.307 1.438 -1.627 0.415 -5.157 9.279
C7 -1.679 1.345 -0.894 0.587 0.558 -1.436
C8 -2.538 0.201 -1.428 -0.009 0.083 0.004
O9 -2.130 -1.057 -0.933 0.017 -0.034 0.010
C10 1.555 -1.269 -0.051 0.049 -0.019 -0.088
O11 2.705 -1.558 0.102 -0.028 0.015 0.020
O12 0.641 -2.109 -0.590 -0.025 0.056 0.030
H13 0.442 -1.292 2.414 0.003 0.011 0.008
H14 1.219 -0.823 4.022 0.003 -0.002 0.014
H15 2.410 1.021 3.016 0.015 0.012 0.003
H16 -0.068 -0.093 0.693 0.012 -0.008 0.011
H17 1.738 0.961 -1.572 0.194 -0.106 0.121
H18 -0.244 1.880 -2.470 0.473 2.988 -5.695
H19 -2.183 2.288 -1.115 -0.210 -0.022 0.103
H20 -1.627 1.254 0.190 0.372 0.026 -0.099
H21 -2.542 0.214 -2.523 -0.014 -0.012 0.016
H22 -3.565 0.331 -1.090 0.004 -0.025 0.003
H23 -1.237 -1.249 -1.231 0.006 0.005 -0.002
H24 1.108 -2.925 -0.805 0.019 -0.035 -0.013

## C=COCC(=C)[S@@](C)=O

Energy above the relaxed shape: 0.390 eV

atom x y z Fx Fy Fz
C1 -2.817 -1.483 0.803 0.298 -0.687 -0.390
C2 -1.783 -1.711 -0.004 -0.289 0.886 0.272
O3 -0.751 -0.900 -0.281 0.596 1.288 0.813
C4 -0.729 0.328 0.513 1.177 -0.181 -2.751
C5 0.507 1.115 0.138 0.092 0.291 0.092
C6 0.479 2.386 -0.304 -0.163 -0.451 -0.070
S7 2.170 0.450 0.563 -2.755 -1.627 1.230
C8 2.352 -0.615 -0.814 -1.954 0.617 -2.226
O9 3.095 1.520 0.389 2.159 2.379 -0.430
H10 -3.568 -2.244 0.865 -0.215 -0.120 0.111
H11 -2.902 -0.613 1.395 -0.182 0.644 0.438
H12 -1.661 -2.554 -0.606 -0.251 -1.472 -0.652
H13 -1.577 0.917 0.216 -0.593 0.253 0.213
H14 -0.727 0.067 1.524 -0.135 -0.325 1.657
H15 1.422 2.915 -0.446 -0.269 -0.094 0.043
H16 -0.465 2.894 -0.560 0.541 -0.338 0.273
H17 2.321 0.060 -1.740 0.165 -1.015 1.181
H18 1.485 -1.319 -0.860 0.803 0.501 0.104
H19 3.279 -1.112 -0.733 0.974 -0.550 0.090

## CC[C@@H](C)[C@H]1CO1

Energy above the relaxed shape: 1.016 eV

atom x y z Fx Fy Fz
C1 -1.016 -0.154 1.781 -4.527 -2.190 2.353
C2 0.212 0.286 1.288 6.612 -0.317 -1.049
C3 0.287 0.481 -0.250 2.298 1.354 1.701
C4 1.645 1.049 -0.655 1.379 1.096 0.388
C5 0.075 -0.715 -1.023 1.156 -2.039 0.368
C6 -1.202 -1.058 -1.517 -2.648 -3.376 -0.590
O7 -0.236 -0.613 -2.404 0.664 1.009 -1.038
H8 -1.371 -1.138 1.391 0.549 0.543 0.105
H9 -1.029 -0.288 2.908 -0.055 0.381 -1.241
H10 -1.828 0.526 1.487 0.085 0.072 0.369
H11 1.119 -0.486 1.539 -2.068 1.387 -0.470
H12 0.601 1.190 1.832 -0.585 -0.454 -0.801
H13 -0.402 1.227 -0.508 -1.417 0.972 -0.523
H14 1.846 2.062 -0.189 -0.203 -1.221 -0.060
H15 2.530 0.365 -0.421 -1.262 0.821 -0.309
H16 1.637 1.300 -1.721 0.119 -0.486 0.016
H17 0.800 -1.520 -0.860 -0.232 0.166 0.232
H18 -1.549 -2.151 -1.678 0.716 1.791 0.418
H19 -2.011 -0.389 -1.348 -0.582 0.493 0.132

## C/C(O)=C/[C@@H]1CO1

Energy above the relaxed shape: 2.586 eV

atom x y z Fx Fy Fz
C1 -0.580 -2.096 -1.046 0.215 0.319 -0.283
C2 -0.449 -0.846 -0.247 -2.832 -5.949 3.340
O3 -0.894 -1.012 1.023 -1.093 -1.663 1.801
C4 -0.048 0.297 -0.421 4.687 4.266 -12.453
C5 0.205 1.560 0.033 -0.045 2.196 2.755
C6 1.115 1.675 1.179 -0.053 0.032 0.271
O7 -0.304 1.583 1.387 0.177 1.153 1.325
H8 -0.040 -2.905 -0.556 0.011 0.084 0.040
H9 -1.627 -2.390 -1.104 0.007 0.086 0.051
H10 -0.189 -1.960 -2.051 -0.005 0.005 0.010
H11 -0.826 -0.152 1.469 -0.079 -0.217 0.040
H12 0.345 0.332 -1.768 -0.916 0.016 3.478
H13 -0.011 2.474 -0.507 -0.073 -0.363 -0.313
H14 1.671 0.798 1.482 0.016 0.020 -0.020
H15 1.539 2.635 1.441 -0.020 0.015 -0.043